Calculated bond dissociation enthalpy by substituent (gas phase, 298.15 K, from a machine-learned potential, ±2 kJ/mol)

substituent,molecule,product,bond dissociation enthalpy (kJ/mol)
H,c1ccc(-c2ncccn2)cc1,[c]1ccnc(-c2ccccc2)n1 + [H],443
ethyl,CCc1ccnc(-c2ccccc2)n1,CCc1c[c]nc(-c2ccccc2)n1 + [H],444
cyclobutyl,c1ccc(-c2nccc(C3CCC3)n2)cc1,[c]1cc(C2CCC2)nc(-c2ccccc2)n1 + [H],444
aminomethyl,NCc1ccnc(-c2ccccc2)n1,NCc1c[c]nc(-c2ccccc2)n1 + [H],444
acetyl,CC(=O)c1ccnc(-c2ccccc2)n1,CC(=O)c1c[c]nc(-c2ccccc2)n1 + [H],446
methoxycarbonyl,COC(=O)c1ccnc(-c2ccccc2)n1,COC(=O)c1c[c]nc(-c2ccccc2)n1 + [H],446
mercapto,Sc1ccnc(-c2ccccc2)n1,Sc1c[c]nc(-c2ccccc2)n1 + [H],446
cyano,N#Cc1ccnc(-c2ccccc2)n1,N#Cc1c[c]nc(-c2ccccc2)n1 + [H],447
acetamido,CC(=O)Nc1ccnc(-c2ccccc2)n1,CC(=O)Nc1c[c]nc(-c2ccccc2)n1 + [H],448
acetoxy,CC(=O)Oc1ccnc(-c2ccccc2)n1,CC(=O)Oc1c[c]nc(-c2ccccc2)n1 + [H],449
fluoro,Fc1ccnc(-c2ccccc2)n1,Fc1c[c]nc(-c2ccccc2)n1 + [H],450

substituent,molecule,product,bond dissociation enthalpy (kJ/mol)
H,CN(C=O)CP(C)C,C[N]C=O + [CH2]P(C)C,367
formyl,CP(C)CN(C=O)CC=O,[CH2]P(C)C + O=CC[N]C=O,370
dimethylamino,CN(C)CN(C=O)CP(C)C,CN(C)C[N]C=O + [CH2]P(C)C,371
carboxymethyl,CP(C)CN(C=O)CCC(=O)O,[CH2]P(C)C + O=C[N]CCC(=O)O,373
4-methylphenyl,Cc1ccc(CN(C=O)CP(C)C)cc1,Cc1ccc(C[N]C=O)cc1 + [CH2]P(C)C,373
cyano,CP(C)CN(C=O)CC#N,[CH2]P(C)C + N#CC[N]C=O,375

substituent,molecule,product,bond dissociation enthalpy (kJ/mol)
tert-butyl,CC(=O)OC(C)(C)CC(C)(C)C,[CH2]C(C)(CC(C)(C)C)OC(C)=O + [H],427
acetoxy,CC(=O)OCC(C)(C)OC(C)=O,[CH2]C(C)(COC(C)=O)OC(C)=O + [H],428
hydroxymethyl,CC(=O)OC(C)(C)CCO,[CH2]C(C)(CCO)OC(C)=O + [H],428
H,CC(=O)OC(C)(C)C,[CH2]C(C)(C)OC(C)=O + [H],429
dimethylamino,CC(=O)OC(C)(C)CN(C)C,[CH2]C(C)(CN(C)C)OC(C)=O + [H],429
methylthio,CSCC(C)(C)OC(C)=O,[CH2]C(C)(CSC)OC(C)=O + [H],429
ethyl,CCCC(C)(C)OC(C)=O,[CH2]C(C)(CCC)OC(C)=O + [H],429
isopropyl,CC(=O)OC(C)(C)CC(C)C,[CH2]C(C)(CC(C)C)OC(C)=O + [H],429
amino,CC(=O)OC(C)(C)CN,[CH2]C(C)(CN)OC(C)=O + [H],429
methyl,CCC(C)(C)OC(C)=O,[CH2]C(C)(CC)OC(C)=O + [H],429
phenyl,CC(=O)OC(C)(C)Cc1ccccc1,[CH2]C(C)(Cc1ccccc1)OC(C)=O + [H],429
fluoro,CC(=O)OC(C)(C)CF,[CH2]C(C)(CF)OC(C)=O + [H],430
aminomethyl,CC(=O)OC(C)(C)CCN,[CH2]C(C)(CCN)OC(C)=O + [H],430
vinyl,C=CCC(C)(C)OC(C)=O,[CH2]C(C)(CC=C)OC(C)=O + [H],430
hydroxy,CC(=O)OC(C)(C)CO,[CH2]C(C)(CO)OC(C)=O + [H],430
methoxy,COCC(C)(C)OC(C)=O,[CH2]C(C)(COC)OC(C)=O + [H],430
bromo,CC(=O)OC(C)(C)CBr,[CH2]C(C)(CBr)OC(C)=O + [H],430
cyclopropyl,CC(=O)OC(C)(C)CC1CC1,[CH2]C(C)(CC1CC1)OC(C)=O + [H],430
chloro,CC(=O)OC(C)(C)CCl,[CH2]C(C)(CCl)OC(C)=O + [H],430
trifluoromethyl,CC(=O)OC(C)(C)CC(F)(F)F,[CH2]C(C)(CC(F)(F)F)OC(C)=O + [H],430
methylsulfonyl,CC(=O)OC(C)(C)CS(C)(=O)=O,[CH2]C(C)(CS(C)(=O)=O)OC(C)=O + [H],430
nitro,CC(=O)OC(C)(C)C[N+](=O)[O-],[CH2]C(C)(C[N+](=O)[O-])OC(C)=O + [H],431
carbamoyl,CC(=O)OC(C)(C)CC(N)=O,[CH2]C(C)(CC(N)=O)OC(C)=O + [H],431
ethynyl,C#CCC(C)(C)OC(C)=O,C#CCC([CH2])(C)OC(C)=O + [H],431
mercapto,CC(=O)OC(C)(C)CS,[CH2]C(C)(CS)OC(C)=O + [H],432
acetyl,CC(=O)CC(C)(C)OC(C)=O,[CH2]C(C)(CC(C)=O)OC(C)=O + [H],432
benzyl,CC(=O)OC(C)(C)CCc1ccccc1,[CH2]C(C)(CCc1ccccc1)OC(C)=O + [H],432
cyano,CC(=O)OC(C)(C)CC#N,[CH2]C(C)(CC#N)OC(C)=O + [H],432
carboxy,CC(=O)OC(C)(C)CC(=O)O,[CH2]C(C)(CC(=O)O)OC(C)=O + [H],433
formyl,CC(=O)OC(C)(C)CC=O,[CH2]C(C)(CC=O)OC(C)=O + [H],433
methoxycarbonyl,COC(=O)CC(C)(C)OC(C)=O,[CH2]C(C)(CC(=O)OC)OC(C)=O + [H],434
acetamido,CC(=O)NCC(C)(C)OC(C)=O,[CH2]C(C)(CNC(C)=O)OC(C)=O + [H],434